# Electron affinities of radicals, computed (isolated molecules, 298.15 K, ±0.02 eV)

{"radical": "CP(C)C1CNCC1[CH]C(N)=O", "anion": "CP(C)C1CNCC1[CH-]C(N)=O", "electron_affinity_ev": 1.851}
{"radical": "CP(C)C1CNCC1CC([NH])=O", "anion": "CP(C)C1CNCC1CC([NH-])=O", "electron_affinity_ev": 3.169}